# Computed tautomeric equilibria (gas phase, 298.15 K, from a machine-learned potential, ±1.7 kJ/mol)

| tautomer A | tautomer B | ΔH (A to B) (kJ/mol) | ΔG (A to B) (kJ/mol) | B at equilibrium (%) |
| --- | --- | --- | --- | --- |
| C#CC=CCC(O)=CF | C#CCC=CC(=O)CF | -34.9 | -36.3 | >99 |
| C#CC=CCC(=O)CF | C#CCC=CC(=O)CF | 6.1 | 6.3 | 7 |
| C#CCC=CC(O)=CF | C#CCC=CC(=O)CF | -29.2 | -31.7 | >99 |
| C#CC=CC=C(O)CF | C#CCC=CC(=O)CF | -12.1 | -13.8 | >99 |
| C#CC=CCC(=O)CS | C#CCC=CC(=O)CS | 0.9 | 1.5 | 36 |
| C#CC=CCC(O)=CS | C#CCC=CC(=O)CS | -18.7 | -21.5 | >99 |
| C#CCC=CC(O)C=S | C#CCC=CC(=O)CS | -64.6 | -67.0 | >99 |
| C#CCC=CC(O)=CS | C#CCC=CC(=O)CS | -16.7 | -19.0 | >99 |
| CC=CC(=O)C=CCF | C=CCC(=O)C=CCF | 17.7 | 17.6 | <1 |
| C=CC=C(O)C=CCF | C=CCC(=O)C=CCF | -15.8 | -17.6 | >99 |
| CC=CC=CC(=O)CF | C=CCC=CC(=O)CF | 32.1 | 32.4 | <1 |
| C=CC=CCC(O)=CF | C=CCC=CC(=O)CF | -26.0 | -29.1 | >99 |
| C=CC=CC=C(O)CF | C=CCC=CC(=O)CF | -3.1 | -6.1 | 92 |
| CC=CC=CC(O)=CF | C=CCC=CC(=O)CF | -0.6 | -3.3 | 79 |
| C=CC=CC=C(O)CS | C=CCC=CC(=O)CS | -0.5 | -2.7 | 75 |
| C=CCC=CC(O)=CS | C=CCC=CC(=O)CS | -17.0 | -17.7 | >99 |
| C=CC=CCC(=O)CS | C=CCC=CC(=O)CS | 11.4 | 12.2 | <1 |
| CC=CC=CC(=O)CS | C=CCC=CC(=O)CS | 31.9 | 33.7 | <1 |
| C=C(O)CC(=O)C=CC | CC=CC(=O)CC(C)=O | -45.6 | -48.6 | >99 |
| C=CC=C(O)C=C(C)O | CC=CC(=O)CC(C)=O | -56.6 | -59.2 | >99 |
| C=CCC(O)=CC(=C)O | CC=CC(=O)CC(C)=O | -84.3 | -87.2 | >99 |
| C=C(O)C=C(O)C=CC | CC=CC(=O)CC(C)=O | -59.1 | -62.5 | >99 |
| C=CCC(O)=CC(N)=O | CC=CC(=O)CC(N)=O | -13.2 | -13.3 | >99 |
| C=CCC(=O)CC(=N)O | CC=CC(=O)CC(N)=O | -72.1 | -73.3 | >99 |
| CC=CC(O)=CC(N)=O | CC=CC(=O)CC(N)=O | 9.1 | 9.4 | 2 |
| C=CCC(=O)CC(N)=O | CC=CC(=O)CC(N)=O | -19.8 | -19.6 | >99 |
| C=CC=C(O)CC1CC1 | CC=CC(=O)CC1CC1 | -38.7 | -41.8 | >99 |
| CC=CC(O)=CC1CC1 | CC=CC(=O)CC1CC1 | -29.2 | -31.2 | >99 |
| C=CCC(=O)CC1CC1 | CC=CC(=O)CC1CC1 | -17.1 | -16.9 | >99 |
| C=CCC(O)=CC1CC1 | CC=CC(=O)CC1CC1 | -52.6 | -54.3 | >99 |